Enthalpies of homolysis, computed (isolated molecules, 298.15 K, machine-learned potential, ±0.6 kcal/mol)

COCOC(C)=N

| bond | radicals formed | enthalpy of homolysis (kcal/mol) |
| --- | --- | --- |
| C-O | [CH3] + CC(=N)OC[O] | 82.3 |
| C-O | C[O] + [CH2]OC(C)=N | 88.7 |
| C-O | [CH2]OC + CC(=N)[O] | 80.4 |
| C-O | COC[O] + C[C]=N | 94.7 |
| C-C | COCO[C]=N + [CH3] | 94.8 |
| C-H | [CH2]OCOC(C)=N + [H] | 97.7 |
| C-H | CO[CH]OC(C)=N + [H] | 97.9 |
| C-H | [CH2]C(=N)OCOC + [H] | 96.3 |
| N-H | COCOC(C)=[N] + [H] | 98.2 |

COc1ccc(CC(=N)OCCN)cc1

| bond | radicals formed | enthalpy of homolysis (kcal/mol) |
| --- | --- | --- |
| C-O | [CH3] + N=C(Cc1ccc([O])cc1)OCCN | 64.5 |
| C-O | C[O] + N=C(Cc1cc[c]cc1)OCCN | 101.4 |
| C-C | COc1cc[c]cc1 + [CH2]C(=N)OCCN | 97.9 |
| C-C | [CH2]c1ccc(OC)cc1 + N=[C]OCCN | 81.9 |
| C-O | COc1ccc(C[C]=N)cc1 + NCC[O] | 99.1 |
| C-O | COc1ccc(CC(=N)[O])cc1 + [CH2]CN | 82.3 |
| C-C | [CH2]OC(=N)Cc1ccc(OC)cc1 + [CH2]N | 82.0 |
| C-N | [CH2]COC(=N)Cc1ccc(OC)cc1 + [NH2] | 86.7 |
| C-H | [CH2]Oc1ccc(CC(=N)OCCN)cc1 + [H] | 97.1 |
| C-H | COc1[c]cc(CC(=N)OCCN)cc1 + [H] | 112.0 |
| C-H | COc1c[c]c(CC(=N)OCCN)cc1 + [H] | 112.0 |
| C-H | COc1ccc([CH]C(=N)OCCN)cc1 + [H] | 86.6 |
| N-H | COc1ccc(CC(=[N])OCCN)cc1 + [H] | 97.7 |
| C-H | COc1ccc(CC(=N)O[CH]CN)cc1 + [H] | 97.7 |
| C-H | COc1ccc(CC(=N)OC[CH]N)cc1 + [H] | 88.5 |
| N-H | COc1ccc(CC(=N)OCC[NH])cc1 + [H] | 100.0 |

COc1ccc(COC(=N)CC2CCC2)cc1

| bond | radicals formed | enthalpy of homolysis (kcal/mol) |
| --- | --- | --- |
| C-O | [CH3] + N=C(CC1CCC1)OCc1ccc([O])cc1 | 64.5 |
| C-O | C[O] + N=C(CC1CCC1)OCc1cc[c]cc1 | 102.0 |
| C-C | COc1cc[c]cc1 + [CH2]OC(=N)CC1CCC1 | 103.5 |
| C-O | [CH2]c1ccc(OC)cc1 + N=C([O])CC1CCC1 | 68.1 |
| C-O | COc1ccc(C[O])cc1 + N=[C]CC1CCC1 | 98.8 |
| C-C | COc1ccc(CO[C]=N)cc1 + [CH2]C1CCC1 | 94.1 |
| C-C | [CH2]C(=N)OCc1ccc(OC)cc1 + [CH]1CCC1 | 85.8 |
| C-H | [CH2]Oc1ccc(COC(=N)CC2CCC2)cc1 + [H] | 97.6 |
| C-H | COc1[c]cc(COC(=N)CC2CCC2)cc1 + [H] | 113.1 |
| C-H | COc1c[c]c(COC(=N)CC2CCC2)cc1 + [H] | 112.7 |
| C-H | COc1ccc([CH]OC(=N)CC2CCC2)cc1 + [H] | 86.8 |
| N-H | COc1ccc(COC(=[N])CC2CCC2)cc1 + [H] | 97.5 |
| C-H | COc1ccc(COC(=N)[CH]C2CCC2)cc1 + [H] | 94.7 |
| C-H | COc1ccc(COC(=N)C[C]2CCC2)cc1 + [H] | 97.7 |
| C-H | COc1ccc(COC(=N)CC2[CH]CC2)cc1 + [H] | 100.5 |
| C-H | COc1ccc(COC(=N)CC2C[CH]C2)cc1 + [H] | 100.2 |